Calculated positions (Å) and forces (meV/Å, ±9), a distorted molecule. Atoms in the order of the SMILES, hydrogens last

O=C(/C=C(\O)c1ccc(F)cc1)CC1CCC1

Energy above the relaxed shape: 2793 meV

atom  x (Å)   y (Å)   z (Å)   Fx (meV/Å)  Fy (meV/Å)  Fz (meV/Å)
O1    1.795   0.229   0.780   -2730       1981        -1371
C2    0.632   0.665   0.299   4735        -1649       1376
C3    -0.392  -0.257  0.328   -3372       2518        -1022
C4    -0.332  -1.460  0.880   2240        -3320       969
O5    0.833   -1.990  1.357   -923        2290        -692
C6    -1.404  -2.406  0.901   -3542       -2585       -903
C7    -1.322  -3.635  1.719   5145        5320        -271
C8    -2.247  -4.497  1.866   -6649       -4330       -1330
C9    -3.505  -4.410  1.028   5276        1265        3016
F10   -4.421  -5.276  1.181   -2015       -1999       203
C11   -3.614  -3.338  0.271   2030        2770        -1602
C12   -2.586  -2.328  0.080   1888        -3215       4477
C13   0.459   2.037   -0.272  -618        -1588       -1543
C14   1.725   2.751   -0.488  1064        2821        1826
C15   1.668   4.183   -1.099  -36         -405        -2446
C16   3.085   3.861   -1.944  -3997       -2051       4541
C17   2.673   2.374   -1.516  1895        -1724       -4878
H18   -1.387  0.143   0.028   762         -633        126
H19   1.430   -1.132  1.218   162         -838        254
H20   -0.381  -3.705  2.286   -581        -131        -206
H21   -2.243  -5.382  2.489   524         166         165
H22   -4.423  -3.200  -0.326  -2518       183         -1524
H23   -2.721  -1.521  -0.517  -649        2059        -1887
H24   -0.151  2.557   0.402   -963        934         1123
H25   -0.196  1.937   -1.216  1162        172         1092
H26   2.338   2.878   0.427   -767        -389        82
H27   0.807   4.248   -1.829  920         -89         568
H28   1.638   5.081   -0.514  62          223         679
H29   3.872   4.178   -1.323  1218        681         95
H30   3.012   4.136   -2.924  455         631         -2379
H31   3.532   1.676   -1.358  -880        467         353
H32   2.107   1.936   -2.418  702         461         1108

Bond to hydrogen, length, relaxed length, force on H away from its neighbour:
C3–H18 1.114 1.077 -942
O5–H19 1.054 0.997 -624
C7–H20 1.101 1.079 -594
C8–H21 1.082 1.080 -39
C11–H22 1.015 1.080 2929
C12–H23 1.013 1.080 2839
C13–H24 1.047 1.095 1747
C13–H25 1.153 1.094 -1569
C14–H26 1.109 1.089 -401
C15–H27 1.131 1.091 -1072
C15–H28 1.072 1.088 556
C16–H29 1.051 1.090 1173
C16–H30 1.020 1.088 2422
C17–H31 1.118 1.087 -918
C17–H32 1.151 1.091 -1388